Calculated bond strengths (isolated molecules, 298.15 K, from a machine-learned potential, ±0.02 eV)

COC(=O)C1COC([N+](=O)[O-])C1:

bond: radicals formed, bond dissociation enthalpy (eV)
C-O: C[O] + O=[C]C1COC([N+](=O)[O-])C1, 4.415
C-H: COC(=O)C1[CH]C([N+](=O)[O-])OC1 + [H], 4.361
C-H: [CH2]OC(=O)C1COC([N+](=O)[O-])C1 + [H], 4.332
C-H: COC(=O)C1[CH]OC([N+](=O)[O-])C1 + [H], 4.194
C-H: COC(=O)C1CO[C]([N+](=O)[O-])C1 + [H], 4.032
C-H: COC(=O)[C]1COC([N+](=O)[O-])C1 + [H], 3.982
C-C: CO[C]=O + O=[N+]([O-])C1C[CH]CO1, 3.950
C-O: [CH3] + [O]C(=O)C1COC([N+](=O)[O-])C1, 3.878
C-N: COC(=O)C1C[CH]OC1 + O=[N+][O-], 2.603

COC(=O)C1COC(c2ccccc2)C1:

C-H: COC(=O)C1COC(c2cc[c]cc2)C1 + [H], 4.894
C-H: COC(=O)C1COC(c2c[c]ccc2)C1 + [H], 4.878
C-H: COC(=O)C1COC(c2[c]cccc2)C1 + [H], 4.863
C-O: C[O] + O=[C]C1COC(c2ccccc2)C1, 4.380
C-H: [CH2]OC(=O)C1COC(c2ccccc2)C1 + [H], 4.340
C-H: COC(=O)C1[CH]C(c2ccccc2)OC1 + [H], 4.297
C-C: COC(=O)C1C[CH]OC1 + [c]1ccccc1, 4.292
C-H: COC(=O)C1[CH]OC(c2ccccc2)C1 + [H], 4.044
C-C: CO[C]=O + [CH]1COC(c2ccccc2)C1, 3.972
C-H: COC(=O)[C]1COC(c2ccccc2)C1 + [H], 3.949
C-O: [CH3] + [O]C(=O)C1COC(c2ccccc2)C1, 3.835
C-H: COC(=O)C1CO[C](c2ccccc2)C1 + [H], 3.545

COC1CC(C(=O)O)CO1:

C-O: COC1CC([C]=O)CO1 + [OH], 4.744
O-H: COC1CC(C([O])=O)CO1 + [H], 4.744
C-H: COC1[CH]C(C(=O)O)CO1 + [H], 4.403
C-H: CO[C]1CC(C(=O)O)CO1 + [H], 4.224
C-H: [CH2]OC1CC(C(=O)O)CO1 + [H], 4.217
C-H: COC1CC(C(=O)O)[CH]O1 + [H], 4.139
C-H: COC1C[C](C(=O)O)CO1 + [H], 3.927
C-O: C[O] + O=C(O)C1C[CH]OC1, 3.925
C-C: COC1C[CH]CO1 + O=[C]O, 3.919
C-O: [CH3] + [O]C1CC(C(=O)O)CO1, 3.662

COC1CC(C(C)C)CO1:

C-H: [CH2]C(C)C1COC(OC)C1 + [H], 4.429
C-H: COC1[CH]C(C(C)C)CO1 + [H], 4.341
C-H: COC1CC([C](C)C)CO1 + [H], 4.236
C-H: COC1C[C](C(C)C)CO1 + [H], 4.218
C-H: [CH2]OC1CC(C(C)C)CO1 + [H], 4.201
C-H: CO[C]1CC(C(C)C)CO1 + [H], 4.188
C-H: COC1CC(C(C)C)[CH]O1 + [H], 4.107
C-O: C[O] + CC(C)C1C[CH]OC1, 3.895
C-C: C[CH]C1COC(OC)C1 + [CH3], 3.837
C-C: COC1C[CH]CO1 + C[CH]C, 3.742
C-O: [CH3] + CC(C)C1COC([O])C1, 3.652

COC1CC(C=O)CO1:

C-H: COC1[CH]C(C=O)CO1 + [H], 4.354
C-H: CO[C]1CC(C=O)CO1 + [H], 4.242
C-H: [CH2]OC1CC(C=O)CO1 + [H], 4.225
C-H: COC1CC(C=O)[CH]O1 + [H], 4.101
C-O: C[O] + O=CC1C[CH]OC1, 3.932
C-H: COC1CC([C]=O)CO1 + [H], 3.895
C-H: COC1C[C](C=O)CO1 + [H], 3.813
C-O: [CH3] + [O]C1CC(C=O)CO1, 3.669
C-C: COC1C[CH]CO1 + [CH]=O, 3.538

COC1CC(Cc2ccccc2)CO1:

C-H: COC1CC(Cc2cc[c]cc2)CO1 + [H], 4.896
C-H: COC1CC(Cc2[c]cccc2)CO1 + [H], 4.884
C-H: COC1CC(Cc2c[c]ccc2)CO1 + [H], 4.879
C-C: [CH2]C1COC(OC)C1 + [c]1ccccc1, 4.460
C-H: COC1[CH]C(Cc2ccccc2)CO1 + [H], 4.335
C-H: [CH2]OC1CC(Cc2ccccc2)CO1 + [H], 4.208
C-H: COC1C[C](Cc2ccccc2)CO1 + [H], 4.205
C-H: CO[C]1CC(Cc2ccccc2)CO1 + [H], 4.186
C-H: COC1CC(Cc2ccccc2)[CH]O1 + [H], 4.107
C-O: C[O] + [CH]1CC(Cc2ccccc2)CO1, 3.889
C-H: COC1CC([CH]c2ccccc2)CO1 + [H], 3.859
C-O: [CH3] + [O]C1CC(Cc2ccccc2)CO1, 3.647
C-C: COC1C[CH]CO1 + [CH2]c1ccccc1, 3.298

COC1CC(Cl)CO1:

C-H: COC1[CH]C(Cl)CO1 + [H], 4.311
C-H: [CH2]OC1CC(Cl)CO1 + [H], 4.230
C-H: CO[C]1CC(Cl)CO1 + [H], 4.215
C-H: COC1C[C](Cl)CO1 + [H], 4.185
C-H: COC1CC(Cl)[CH]O1 + [H], 4.015
C-O: C[O] + ClC1C[CH]OC1, 3.896
C-O: [CH3] + [O]C1CC(Cl)CO1, 3.678
C-Cl: COC1C[CH]CO1 + [Cl], 3.584

COC1CC(N)CO1:

N-H: COC1CC([NH])CO1 + [H], 4.355
C-H: COC1[CH]C(N)CO1 + [H], 4.355
C-H: [CH2]OC1CC(N)CO1 + [H], 4.233
C-H: CO[C]1CC(N)CO1 + [H], 4.194
C-H: COC1CC(N)[CH]O1 + [H], 4.091
C-H: COC1C[C](N)CO1 + [H], 4.029
C-O: C[O] + NC1C[CH]OC1, 3.892
C-N: COC1C[CH]CO1 + [NH2], 3.695
C-O: [CH3] + NC1COC([O])C1, 3.658